**Proton affinities (computed, gas phase, 298.15 K, ±0.03 eV)**

O=C(Nc1cncc(O)c1)C1COc2nnncc21

ion formed	atom	proton affinity (eV)
O=C(Nc1c[nH+]cc(O)c1)C1COc2nnncc21	N	9.631
O=C(Nc1cncc(O)c1)C1COc2n[nH+]ncc21	N	9.442
O=C(Nc1cncc(O)c1)C1COc2nn[nH+]cc21	N	9.411
O=C(Nc1cncc(O)c1)C1COc2[nH+]nncc21	N	9.298
Oc1cncc(NC(=[OH+])C2COc3nnncc32)c1	O	8.571

O=C(Nc1cncc2cc[nH]c12)n1nnc(Cl)n1

ion formed	atom	proton affinity (eV)
O=C(Nc1c[nH+]cc2cc[nH]c12)n1nnc(Cl)n1	N	9.958
O=C(Nc1cncc2cc[nH]c12)n1n[nH+]c(Cl)n1	N	8.538
[OH+]=C(Nc1cncc2cc[nH]c12)n1nnc(Cl)n1	O	8.316
O=C(Nc1cncc2cc[nH]c12)n1nc(Cl)n[nH+]1	N	8.205
O=C(Nc1cncc2cc[nH]c12)n1nnc(Cl)[nH+]1	N	8.184

O=C(Nc1cnccn1)C1CNC(NC(=O)C2CN2)SC1

ion formed	atom	proton affinity (eV)
O=C(NC1NCC(C(=[OH+])Nc2cnccn2)CS1)C1CN1	O	9.913
O=C(Nc1c[nH+]ccn1)C1CNC(NC(=O)C2CN2)SC1	N	9.779
O=C(Nc1cnccn1)C1C[NH2+]C(NC(=O)C2CN2)SC1	N	9.762
O=C(Nc1cncc[nH+]1)C1CNC(NC(=O)C2CN2)SC1	N	9.729
O=C(Nc1cnccn1)C1CNC(NC(=[OH+])C2CN2)SC1	O	9.572
O=C(Nc1cnccn1)C1CNC(NC(=O)C2C[NH2+]2)SC1	N	9.525

O=C(Nc1cnccn1)c1ccc2ccncc2c1

ion formed	atom	proton affinity (eV)
O=C(Nc1cnccn1)c1ccc2cc[nH+]cc2c1	N	9.736
O=C(Nc1cncc[nH+]1)c1ccc2ccncc2c1	N	9.583
O=C(Nc1c[nH+]ccn1)c1ccc2ccncc2c1	N	9.447
[OH+]=C(Nc1cnccn1)c1ccc2ccncc2c1	O	9.037